## Computed reaction enthalpies from bond strengths (isolated molecules, 298.15 K, bond dissociation enthalpies in kJ/mol, machine-learned potential, ±1.9 kJ/mol)

NC1CC1CO + hydrogen fluoride (F) -> NF + hydroxymethylcyclopropane (OCC1CC1); broken N-C in NC1CC1CO 405, F-H in hydrogen fluoride (F) 570; formed N-F in NF 292, C-H in hydroxymethylcyclopropane (OCC1CC1) 455; ΔH 975 - 747 = 228 kJ/mol

CC(=O)OCSCS + hydrogen bromide (Br) -> CC(=O)OCSCBr + hydrogen sulfide (S); broken C-S in CC(=O)OCSCS 288, Br-H in hydrogen bromide (Br) 365; formed C-Br in CC(=O)OCSCBr 265, S-H in hydrogen sulfide (S) 380; ΔH 653 - 645 = 8 kJ/mol